Conformers, calculated (isolated molecules, atoms numbered as in the SMILES, hydrogens last, ±0.004 eV)

CC(=O)[C@@H]1C[C@H](CN[C@@H]2C[C@@H]3NCN[C@H]3O2)CCCN1

conformer  shape                                                                                                    ΔE (eV)
1          C1-C2-C4-C5 114°; C5-C6-C7-N8 168°; C6-C7-N8-C9 175°; C7-N8-C9-C10 180°                                  0.000
2          C1-C2-C4-C5 95°; C5-C6-C7-N8 -67°; C6-C7-N8-C9 171°; C7-N8-C9-C10 180°                                   0.001
3          C1-C2-C4-C5 -171°; C5-C6-C7-N8 179°; C6-C7-N8-C9 -59°; C7-N8-C9-C10 -170°                                0.008
4          C1-C2-C4-C5 -51°; C5-C6-C7-N8 60°; C6-C7-N8-C9 -174°; C7-N8-C9-C10 71°; hydrogen bond N20-H···O3 2.11 Å  0.036
5          C1-C2-C4-C5 -52°; C5-C6-C7-N8 59°; C6-C7-N8-C9 178°; C7-N8-C9-C10 70°                                    0.096

C#Cc1cc(CN)nc(S)n1

conformer  shape                                                      ΔE (eV)
1          C4-C5-C6-N7 15°; C5-C6-N7-H16 76°; N8-C9-S10-H18 180°      0.000
2          C4-C5-C6-N7 14°; C5-C6-N7-H16 76°; N8-C9-S10-H18 0°        0.008
3          C4-C5-C6-N7 -131°; C5-C6-N7-H16 -53°; N8-C9-S10-H18 0°     0.014
4          C4-C5-C6-N7 -180°; C5-C6-N7-H16 -58°; N8-C9-S10-H18 -180°  0.015
5          C4-C5-C6-N7 64°; C5-C6-N7-H16 172°; N8-C9-S10-H18 1°       0.135

CC(=O)OCC(=O)Nc1cccc(O)c1

conformer  shape                                                                                                                     ΔE (eV)
1          C1-C2-O4-C5 175°; C2-O4-C5-C6 88°; O4-C5-C6-O7 111°; C5-C6-N8-C9 178°; C6-N8-C9-C10 180°; hydrogen bond N8-H···O3 2.00 Å  0.000
2          C1-C2-O4-C5 -180°; C2-O4-C5-C6 -180°; O4-C5-C6-O7 180°; C5-C6-N8-C9 180°; C6-N8-C9-C10 -180°                              0.005
3          C1-C2-O4-C5 178°; C2-O4-C5-C6 175°; O4-C5-C6-O7 178°; C5-C6-N8-C9 -179°; C6-N8-C9-C10 -180°                               0.008
4          C1-C2-O4-C5 175°; C2-O4-C5-C6 89°; O4-C5-C6-O7 112°; C5-C6-N8-C9 178°; C6-N8-C9-C10 -1°; hydrogen bond N8-H···O3 1.99 Å   0.038
5          C1-C2-O4-C5 -180°; C2-O4-C5-C6 179°; O4-C5-C6-O7 180°; C5-C6-N8-C9 180°; C6-N8-C9-C10 0°                                  0.040

C=C[C@@H]1C[C@@H](O[C@@]2(Cl)C[C@@H]2S(C)(=O)=O)c2nc(C(C)=O)oc21

conformer  shape                                                                                             ΔE (eV)
1          C1-C2-C3-C4 -121°; C4-C5-O6-C7 -173°; C5-O6-C7-Cl8 66°; C9-C10-S11-C12 -131°; N16-C17-C18-C19 3°  0.000
2          C1-C2-C3-C4 117°; C4-C5-O6-C7 -173°; C5-O6-C7-Cl8 66°; C9-C10-S11-C12 -132°; N16-C17-C18-C19 3°   0.011
3          C1-C2-C3-C4 114°; C4-C5-O6-C7 -167°; C5-O6-C7-Cl8 66°; C9-C10-S11-C12 -136°; N16-C17-C18-C19 -2°  0.043
4          C1-C2-C3-C4 112°; C4-C5-O6-C7 -149°; C5-O6-C7-Cl8 75°; C9-C10-S11-C12 103°; N16-C17-C18-C19 -2°   0.153

C=C[C@@H]1C[C@@H](O[C@]2(Cl)C[C@@H]2S(C)(=O)=O)c2nc(C(C)=O)oc21

conformer  shape                                                                                              ΔE (eV)
1          C1-C2-C3-C4 117°; C4-C5-O6-C7 -155°; C5-O6-C7-Cl8 84°; C9-C10-S11-C12 -135°; N16-C17-C18-C19 7°    0.000
2          C1-C2-C3-C4 -121°; C4-C5-O6-C7 166°; C5-O6-C7-Cl8 70°; C9-C10-S11-C12 -135°; N16-C17-C18-C19 4°    0.009
3          C1-C2-C3-C4 117°; C4-C5-O6-C7 -174°; C5-O6-C7-Cl8 72°; C9-C10-S11-C12 -135°; N16-C17-C18-C19 6°    0.030
4          C1-C2-C3-C4 -16°; C4-C5-O6-C7 -156°; C5-O6-C7-Cl8 85°; C9-C10-S11-C12 -135°; N16-C17-C18-C19 6°    0.039
5          C1-C2-C3-C4 114°; C4-C5-O6-C7 -162°; C5-O6-C7-Cl8 83°; C9-C10-S11-C12 -136°; N16-C17-C18-C19 174°  0.106

C=C[C@@H]1C[C@H](O[C@@]2(Cl)C[C@@H]2S(C)(=O)=O)c2nc(C(C)=O)oc21

conformer  shape                                                                                                ΔE (eV)
1          C1-C2-C3-C4 110°; C4-C5-O6-C7 -84°; C5-O6-C7-Cl8 73°; C9-C10-S11-C12 111°; N16-C17-C18-C19 -177°     0.000
2          C1-C2-C3-C4 -126°; C4-C5-O6-C7 -173°; C5-O6-C7-Cl8 87°; C9-C10-S11-C12 -140°; N16-C17-C18-C19 -2°    0.055
3          C1-C2-C3-C4 109°; C4-C5-O6-C7 -173°; C5-O6-C7-Cl8 86°; C9-C10-S11-C12 -140°; N16-C17-C18-C19 -1°     0.077
4          C1-C2-C3-C4 -121°; C4-C5-O6-C7 149°; C5-O6-C7-Cl8 -76°; C9-C10-S11-C12 -139°; N16-C17-C18-C19 -180°  0.108
5          C1-C2-C3-C4 -127°; C4-C5-O6-C7 146°; C5-O6-C7-Cl8 -76°; C9-C10-S11-C12 95°; N16-C17-C18-C19 0°       0.115